Electron affinities of radicals, calculated (gas phase, 298.15 K, machine-learned potential, ±2 kJ/mol)

radical: anion | electron affinity (kJ/mol)
COC(=O)[CH]C(=O)NCSC: COC(=O)[CH-]C(=O)NCSC | 278.5
COC(=O)CC(=O)[N]CSC: COC(=O)CC(=O)[N-]CSC | 299.5